**Calculated proton affinities (isolated molecules, 298.15 K, ±2 kJ/mol)**

CC(C)(C)C1CN(N)CCO1

| ion formed | atom | proton affinity (kJ/mol) |
| --- | --- | --- |
| CC(C)(C)C1C[NH+](N)CCO1 | N | 935.1 |
| CC(C)(C)C1CN([NH3+])CCO1 | N | 901.7 |
| CC(C)(C)C1CN(N)CC[OH+]1 | O | 839.3 |

CC(C)(C)C1CN(S(C)(=O)=O)CCO1

| ion formed | atom | proton affinity (kJ/mol) |
| --- | --- | --- |
| CC(C)(C)C1CN(S(C)(=O)=O)CC[OH+]1 | O | 842.3 |
| CC(C)(C)C1CN(S(C)(=O)=[OH+])CCO1 | O | 836.4 |

CC(C)(C)C1CNCCO1

| ion formed | atom | proton affinity (kJ/mol) |
| --- | --- | --- |
| CC(C)(C)C1C[NH2+]CCO1 | N | 940.2 |
| CC(C)(C)C1CNCC[OH+]1 | O | 846.3 |

CC(C)(C)N1CCOC(C#N)C1

| ion formed | atom | proton affinity (kJ/mol) |
| --- | --- | --- |
| CC(C)(C)[NH+]1CCOC(C#N)C1 | N | 942.8 |
| CC(C)(C)N1CCOC(C#[NH+])C1 | N | 813.4 |
| CC(C)(C)N1CC[OH+]C(C#N)C1 | O | 779.1 |

CC(C)(C)N1CCOC(C(=O)O)C1

| ion formed | atom | proton affinity (kJ/mol) |
| --- | --- | --- |
| CC(C)(C)[NH+]1CCOC(C(=O)O)C1 | N | 974.8 |
| CC(C)(C)N1CC[OH+]C(C(=O)O)C1 | O | 836.1 |

CC(C)(C)N1CCOC(C(F)(F)F)C1

| ion formed | atom | proton affinity (kJ/mol) |
| --- | --- | --- |
| CC(C)(C)[NH+]1CCOC(C(F)(F)F)C1 | N | 940.7 |
| CC(C)(C)N1CC[OH+]C(C(F)(F)F)C1 | O | 792.9 |

CC(C)(C)N1CCOC(C=O)C1

| ion formed | atom | proton affinity (kJ/mol) |
| --- | --- | --- |
| CC(C)(C)[NH+]1CCOC(C=O)C1 | N | 970.9 |
| CC(C)(C)N1CC[OH+]C(C=O)C1 | O | 832.6 |

CC(C)(C)N1CCOC(CN)C1

| ion formed | atom | proton affinity (kJ/mol) |
| --- | --- | --- |
| CC(C)(C)[NH+]1CCOC(CN)C1 | N | 1000.2 |
| CC(C)(C)N1CCOC(C[NH3+])C1 | N | 948.7 |